Tautomeric equilibria (calculated, gas phase, 298.15 K, machine-learned potential, ±1.2 kJ/mol):

tautomer A	tautomer B	ΔH (A to B) (kJ/mol)	ΔG (A to B) (kJ/mol)
Clc1nnc[nH]1	Clc1nc[nH]n1	-27.1	-26.5
Clc1nnc[nH]1	Clc1ncn[nH]1	-25.8	-25.5